Distorted molecules, calculated positions (Å) and forces (eV/Å, ±0.009). Atoms in the order of the SMILES, hydrogens last

**FC(F)(F)C1=CCC[C@H]1c1ccco1**

Energy above the relaxed shape: 11.483 eV

| atom | x (Å) | y (Å) | z (Å) | Fx (eV/Å) | Fy (eV/Å) | Fz (eV/Å) |
| --- | --- | --- | --- | --- | --- | --- |
| F1 | -0.077 | 0.999 | -3.341 | 12.925 | -2.962 | -26.582 |
| C2 | -0.535 | 1.320 | -2.460 | -10.168 | -3.006 | 30.620 |
| F3 | -0.279 | 2.301 | -1.537 | -0.079 | 1.544 | -2.964 |
| F4 | -1.818 | 0.965 | -2.399 | -3.016 | 2.641 | -1.250 |
| C5 | -0.095 | -0.144 | -1.471 | 2.151 | 1.932 | 1.072 |
| C6 | 0.926 | -1.015 | -1.858 | -3.640 | 2.526 | 1.823 |
| C7 | 0.968 | -2.052 | -0.790 | 3.079 | -0.730 | 1.151 |
| C8 | -0.278 | -1.787 | 0.038 | 2.191 | -3.788 | 2.888 |
| C9 | -0.631 | -0.403 | 0.039 | -6.868 | -0.475 | -9.155 |
| C10 | -0.427 | 0.638 | 0.979 | 3.986 | -7.374 | -4.610 |
| C11 | -1.137 | 1.203 | 1.807 | 2.421 | 6.169 | 5.856 |
| C12 | 0.055 | 2.037 | 2.638 | -5.065 | -3.013 | -2.288 |
| C13 | 1.091 | 1.397 | 2.187 | 6.144 | 0.660 | 1.491 |
| O14 | 0.926 | 0.457 | 1.223 | 0.029 | 2.978 | 1.168 |
| H15 | 1.494 | -0.637 | -2.674 | 0.889 | -0.928 | -0.655 |
| H16 | 1.952 | -2.000 | -0.152 | -1.564 | 0.300 | -1.030 |
| H17 | 0.974 | -3.096 | -1.079 | -0.102 | -0.158 | -0.562 |
| H18 | -0.998 | -2.535 | -0.241 | -0.838 | 0.456 | -0.747 |
| H19 | -0.109 | -2.143 | 1.048 | 0.501 | -0.064 | 0.621 |
| H20 | -1.960 | -0.685 | -0.484 | 2.820 | 1.957 | 2.281 |
| H21 | -2.110 | 1.362 | 1.711 | -3.893 | 0.711 | 0.112 |
| H22 | -0.236 | 2.600 | 3.445 | 0.250 | 1.489 | 1.542 |
| H23 | 2.187 | 1.639 | 2.512 | -2.150 | -0.866 | -0.782 |

**O=NOc1ccc(S)cc1**

Energy above the relaxed shape: 0.381 eV

| atom | x (Å) | y (Å) | z (Å) | Fx (eV/Å) | Fy (eV/Å) | Fz (eV/Å) |
| --- | --- | --- | --- | --- | --- | --- |
| O1 | -2.668 | 2.653 | -2.220 | -0.013 | 0.010 | -0.016 |
| N2 | -1.783 | 1.956 | -1.943 | 0.006 | 0.010 | 0.008 |
| O3 | -1.939 | 1.466 | -0.567 | 0.014 | 0.046 | -0.032 |
| C4 | -0.861 | 0.677 | -0.209 | -0.292 | 0.276 | -0.127 |
| C5 | 0.444 | 1.121 | -0.364 | 0.024 | 0.020 | -0.024 |
| C6 | 1.494 | 0.306 | 0.037 | 0.398 | 0.218 | -0.100 |
| C7 | 1.242 | -0.941 | 0.609 | 1.826 | 1.371 | -0.581 |
| S8 | 2.629 | -1.913 | 1.099 | -0.193 | -0.007 | -0.006 |
| C9 | -0.055 | -1.271 | 0.726 | -1.186 | -6.017 | 2.789 |
| C10 | -1.128 | -0.562 | 0.355 | -1.158 | 1.959 | -0.945 |
| H11 | 0.638 | 2.096 | -0.788 | -0.007 | -0.012 | 0.008 |
| H12 | 2.513 | 0.648 | -0.086 | -0.008 | 0.054 | -0.020 |
| H13 | 1.929 | -2.923 | 1.622 | -0.024 | -0.009 | 0.003 |
| H14 | -0.285 | -2.330 | 1.214 | 0.492 | 2.220 | -1.025 |
| H15 | -2.152 | -0.885 | 0.469 | 0.123 | -0.138 | 0.068 |